Tautomeric equilibria (computed, gas phase, 298.15 K, from a machine-learned potential, ±0.019 eV):

tautomer A	tautomer B	ΔH (A to B) (eV)	ΔG (A to B) (eV)
COC1CC(S)C(=O)O1	COC1CC(=S)C(O)O1	0.997	1.024
COC1CC(S)C(=O)O1	COC1CC(S)=C(O)O1	0.853	0.856
COC1CC(S)C(=O)O1	COC1C=C(S)C(O)O1	0.978	0.964
COC1CC(S)OC1=O	COC1=C(O)OC(S)C1	1.114	1.090
COC1CC(SC)C(=O)O1	COC1CC(SC)=C(O)O1	0.969	0.939
COC1CC(SC)OC1=O	COC1=C(O)OC(SC)C1	1.171	1.139
COC1CC(c2ccccc2)C(=O)O1	COC1CC(c2ccccc2)=C(O)O1	0.836	0.829
COC1CC(c2ccccc2)OC1=O	COC1=C(O)OC(c2ccccc2)C1	1.177	1.156